**Calculated deprotonation enthalpies (gas phase, 298.15 K, ±0.5 kcal/mol)**

O=[N+]([O-])C1NC1CO:

ion formed: atom | deprotonation enthalpy (kcal/mol)
O=[N+]([O-])C1[N-]C1CO: N | 351.8
O=[N+]([O-])C1NC1C[O-]: O | 354.1
O=[N+]([O-])[C-]1NC1CO: C | 364.2

OCCC1NC1CF:

[O-]CCC1NC1CF: O | 365.0
OCCC1[N-]C1CF: N | 369.9

SC1NC1C1CO1:

[S-]C1NC1C1CO1: S | 341.7
SC1[N-]C1C1CO1: N | 367.2

SC1NC1c1ccco1:

[S-]C1NC1c1ccco1: S | 340.1
SC1[N-]C1c1ccco1: N | 365.1

C#CC1OC1CC=C:

[C-]#CC1OC1CC=C: C | 368.9

C#CCC1OC1C(C)C:

[C-]#CCC1OC1C(C)C: C | 375.1